Enthalpies of isomers, computed (isolated molecules, 298.15 K):

C4H7NO2S (±0.008 eV)

isomer	relative enthalpy (eV)
C[S@@](=O)[C@H]1CNC1=O	0.000
C[S@@](=O)[C@@H]1CNC1=O	0.002

C13H15N7O2 (±0.04 eV)

isomer	relative enthalpy (eV)
COC(=O)c1c[nH]nc1[C@@H](C)c1nc2cc(CN)nnc2[nH]1	0.000
O=C(OC1CCCCC1)n1ncc(/N=N/c2cncnc2)n1	1.641

C9H13NO2S (±0.01 eV)

isomer	relative enthalpy (eV)
C=C[C@@H](C#N)C[C@H](C=C)S(C)(=O)=O	0.000
C=C[C@@H](C#N)C[C@@H](C=C)S(C)(=O)=O	0.080

C16H29NS (±0.012 eV)

isomer	relative enthalpy (eV)
CN(C)[C@@H]1CS[C@@H]2CCC[C@@H]3CCCCC[C@]32C1	0.000
CN(C)[C@@H]1CS[C@@H]2CCC[C@H]3CCCCC[C@]32C1	0.087
CN(C)[C@@H]1CS[C@@H]2CCC[C@@H]3CCCCC[C@@]32C1	0.158
CN(C)[C@@H]1CS[C@@H]2CCC[C@H]3CCCCC[C@@]32C1	0.361

C5H7BO3 (±0.018 eV)

isomer	relative enthalpy (eV)
C=CCC(=C=O)B(O)O	0.000
C=C(/C=C/C=O)B(O)O	0.129
OB(O)C1C=COC=C1	0.176
CC(=O)C#CCB(O)O	0.493
O=CC=C=CCB(O)O	0.711
OB(O)C=C=C[C@@H]1CO1	1.622
CC#C[C@@H]1O[C@@H]1B(O)O	1.707
OB(O)C1=C[C@@H]1[C@H]1CO1	2.374

C12H14O3 (±0.011 eV)

isomer	relative enthalpy (eV)
CC(=O)O[C@@H]1CO[C@H](c2ccccc2)C1	0.000
CC(=O)O[C@@H]1CO[C@@H](c2ccccc2)C1	0.001

C6H7N3O2 (±0.02 eV)

isomer	relative enthalpy (eV)
Cc1cc(N)nc(C(=O)O)n1	0.000
NCc1nccc(C(=O)O)n1	0.652

C7H7NS (±0.008 eV)

isomer	relative enthalpy (eV)
N#C[C@H]1C=C[C@@H](S)C=C1	0.000
N#C[C@H]1C=C[C@H](S)C=C1	0.001